# Bonds broken and formed (calculated, isolated molecules, 298.15 K, bond dissociation enthalpies in kcal/mol, ±0.5 kcal/mol)

C=CP(=O)(O)O + CCl (chloromethane) → CP(=O)(O)O (methylphosphonic acid) + C=CCl (vinyl chloride); broken P-C in C=CP(=O)(O)O 100.9, C-Cl in CCl (chloromethane) 83.6; formed P-C in CP(=O)(O)O (methylphosphonic acid) 94.4, C-Cl in C=CCl (vinyl chloride) 94.6; ΔH 184.5 - 189.0 = -4.5 kcal/mol

C=Cc1ccc(F)cc1 + C (methane) → CC=Cc1ccc(F)cc1 + [H][H] (hydrogen); broken C-H in C=Cc1ccc(F)cc1 110.9, C-H in C (methane) 104.7; formed C-C in CC=Cc1ccc(F)cc1 101.5, H-H in [H][H] (hydrogen) 104.1; ΔH 215.6 - 205.6 = 10.0 kcal/mol

C=Cc1ccncc1 + N (ammonia) → C=Cc1ccnc(N)c1 + [H][H] (hydrogen); broken C-H in C=Cc1ccncc1 107.4, N-H in N (ammonia) 107.2; formed C-N in C=Cc1ccnc(N)c1 105.2, H-H in [H][H] (hydrogen) 104.1; ΔH 214.6 - 209.3 = 5.3 kcal/mol